Calculated proton affinities (gas phase, 298.15 K, ±0.019 eV):

CC(CO)S(C)=O:

ion formed: atom, proton affinity (eV)
- CC(CO)S(C)=[OH+]: O, 9.460

C=CCC(=O)C=C:

- C=CCC(=[OH+])C=C: O, 8.858